Tautomers, calculated (gas phase, 298.15 K, machine-learned potential, ±0.016 eV):

tautomer A: tautomer B, ΔH (A to B) (eV), ΔG (A to B) (eV)
NC(=O)C1CCC1Br: NC(O)=C1CCC1Br, 0.974, 0.963
NC(=O)C1CCC1Br: N=C(O)C1CCC1Br, 0.544, 0.560
CCCOC(=O)NCCl: CCCOC(O)=NCCl, 0.815, 0.833